Tautomers, computed (gas phase, 298.15 K, from a machine-learned potential, ±0.018 eV):

tautomer A: tautomer B, ΔH (A to B) (eV), ΔG (A to B) (eV), B at equilibrium (%)
- CSCC=CC(=O)CCl: CSCC=CC(O)=CCl, 0.199, 0.220, <1